## Conformers (computed, gas phase, atoms numbered as in the SMILES, hydrogens last, from a machine-learned potential, ±0.1 kcal/mol)

### CC(=O)/N=C/C=C/C(C)(C)C

conformer  shape                                                   energy above the lowest (kcal/mol)
1          C1-C2-N4-C5 -142°; N4-C5-C6-C7 -179°; C6-C7-C8-C9 121°  0.00
2          C1-C2-N4-C5 137°; N4-C5-C6-C7 177°; C6-C7-C8-C9 -3°     0.04
3          C1-C2-N4-C5 -179°; N4-C5-C6-C7 -1°; C6-C7-C8-C9 121°    3.46

### CC(=O)/N=C/C=C\C(C)(C)C

conformer  shape                                                   energy above the lowest (kcal/mol)
1          C1-C2-N4-C5 -143°; N4-C5-C6-C7 179°; C6-C7-C8-C9 180°   0.00
2          C1-C2-N4-C5 -140°; N4-C5-C6-C7 -179°; C6-C7-C8-C9 124°  0.09

### CC(=O)/N=C\C=C/C(C)(C)C

conformer  shape                                                   energy above the lowest (kcal/mol)
1          C1-C2-N4-C5 -107°; N4-C5-C6-C7 178°; C6-C7-C8-C9 -180°  0.00
2          C1-C2-N4-C5 -105°; N4-C5-C6-C7 175°; C6-C7-C8-C9 -60°   0.00
3          C1-C2-N4-C5 -107°; N4-C5-C6-C7 179°; C6-C7-C8-C9 121°   0.13

### O=[N+]([O-])[C@@H](Br)CC1CCC1

conformer  shape                                                   energy above the lowest (kcal/mol)
1          O1-N2-C4-Br5 113°; N2-C4-C6-C7 60°; C4-C6-C7-C8 170°    0.00
2          O1-N2-C4-Br5 115°; N2-C4-C6-C7 62°; C4-C6-C7-C8 -76°    0.15
3          O1-N2-C4-Br5 111°; N2-C4-C6-C7 173°; C4-C6-C7-C8 -63°   0.58
4          O1-N2-C4-Br5 111°; N2-C4-C6-C7 62°; C4-C6-C7-C8 172°    0.96
5          O1-N2-C4-Br5 110°; N2-C4-C6-C7 172°; C4-C6-C7-C8 -173°  1.38